# Effects of one substituent (computed, gas phase, 298.15 K, machine-learned potential, ±2 kJ/mol)

## Bond dissociation enthalpy

substituent	molecule	product	bond dissociation enthalpy (kJ/mol)
vinyl	C=CC(N)C(=O)NCC(C)C	C=C[CH]C(=O)NCC(C)C + [NH2]	310.1
phenyl	CC(C)CNC(=O)C(N)c1ccccc1	CC(C)CNC(=O)[CH]c1ccccc1 + [NH2]	320.0
acetamido	CC(=O)NC(N)C(=O)NCC(C)C	CC(=O)N[CH]C(=O)NCC(C)C + [NH2]	326.1
methoxycarbonyl	COC(=O)C(N)C(=O)NCC(C)C	COC(=O)[CH]C(=O)NCC(C)C + [NH2]	329.2
mercapto	CC(C)CNC(=O)C(N)S	CC(C)CNC(=O)[CH]S + [NH2]	330.2
formyl	CC(C)CNC(=O)C(N)C=O	CC(C)CNC(=O)[CH]C=O + [NH2]	332.6
acetyl	CC(=O)C(N)C(=O)NCC(C)C	CC(=O)[CH]C(=O)NCC(C)C + [NH2]	333.7
methoxy	COC(N)C(=O)NCC(C)C	CO[CH]C(=O)NCC(C)C + [NH2]	339.0
cyclopropyl	CC(C)CNC(=O)C(N)C1CC1	CC(C)CNC(=O)[CH]C1CC1 + [NH2]	343.5
tert-butyl	CC(C)CNC(=O)C(N)C(C)(C)C	CC(C)CNC(=O)[CH]C(C)(C)C + [NH2]	346.1
isopropyl	CC(C)CNC(=O)C(N)C(C)C	CC(C)[CH]C(=O)NCC(C)C + [NH2]	347.5
ethyl	CCC(N)C(=O)NCC(C)C	CC[CH]C(=O)NCC(C)C + [NH2]	347.5
carboxy	CC(C)CNC(=O)C(N)C(=O)O	CC(C)CNC(=O)[CH]C(=O)O + [NH2]	349.7
chloro	CC(C)CNC(=O)C(N)Cl	CC(C)CNC(=O)[CH]Cl + [NH2]	352.1
carbamoyl	CC(C)CNC(=O)C(N)C(N)=O	CC(C)CNC(=O)[CH]C(N)=O + [NH2]	352.4
hydroxymethyl	CC(C)CNC(=O)C(N)CO	CC(C)CNC(=O)[CH]CO + [NH2]	355.5
benzyl	CC(C)CNC(=O)C(N)Cc1ccccc1	CC(C)CNC(=O)[CH]Cc1ccccc1 + [NH2]	357.6
bromo	CC(C)CNC(=O)C(N)Br	CC(C)CNC(=O)[CH]Br + [NH2]	359.5
trifluoromethyl	CC(C)CNC(=O)C(N)C(F)(F)F	CC(C)CNC(=O)[CH]C(F)(F)F + [NH2]	361.3
methylsulfonyl	CC(C)CNC(=O)C(N)S(C)(=O)=O	CC(C)CNC(=O)[CH]S(C)(=O)=O + [NH2]	369.7

## Deprotonation enthalpy

substituent	molecule	product	deprotonation enthalpy (kJ/mol)
carboxy	CC(C)CNC(=O)OCC(=O)O	CC(C)C[N-]C(=O)OCC(=O)O	1432.1
nitro	CC(C)CNC(=O)OC[N+](=O)[O-]	CC(C)C[N-]C(=O)OC[N+](=O)[O-]	1451.9
cyano	CC(C)CNC(=O)OCC#N	CC(C)C[N-]C(=O)OCC#N	1456.9
bromo	CC(C)CNC(=O)OCBr	CC(C)C[N-]C(=O)OCBr	1459.2
chloro	CC(C)CNC(=O)OCCl	CC(C)C[N-]C(=O)OCCl	1466.3
hydroxymethyl	CC(C)CNC(=O)OCCO	CC(C)C[N-]C(=O)OCCO	1466.9
trifluoromethyl	CC(C)CNC(=O)OCC(F)(F)F	CC(C)C[N-]C(=O)OCC(F)(F)F	1468.5
acetyl	CC(=O)COC(=O)NCC(C)C	CC(=O)COC(=O)[N-]CC(C)C	1471.1
fluoro	CC(C)CNC(=O)OCF	CC(C)C[N-]C(=O)OCF	1475.1
mercapto	CC(C)CNC(=O)OCS	CC(C)C[N-]C(=O)OCS	1479.4
methoxycarbonyl	COC(=O)COC(=O)NCC(C)C	COC(=O)COC(=O)[N-]CC(C)C	1482.2
ethynyl	C#CCOC(=O)NCC(C)C	C#CCOC(=O)[N-]CC(C)C	1488.5
aminomethyl	CC(C)CNC(=O)OCCN	CC(C)C[N-]C(=O)OCCN	1490.2
phenyl	CC(C)CNC(=O)OCc1ccccc1	CC(C)C[N-]C(=O)OCc1ccccc1	1493.8
benzyl	CC(C)CNC(=O)OCCc1ccccc1	CC(C)C[N-]C(=O)OCCc1ccccc1	1494.0
amino	CC(C)CNC(=O)OCN	CC(C)C[N-]C(=O)OCN	1495.8
isopropyl	CC(C)CNC(=O)OCC(C)C	CC(C)C[N-]C(=O)OCC(C)C	1502.0
cyclopropyl	CC(C)CNC(=O)OCC1CC1	CC(C)C[N-]C(=O)OCC1CC1	1504.3
ethyl	CCCOC(=O)NCC(C)C	CCCOC(=O)[N-]CC(C)C	1504.5
methyl	CCOC(=O)NCC(C)C	CCOC(=O)[N-]CC(C)C	1507.5

## Proton affinity

substituent	molecule	product	proton affinity (kJ/mol)
difluoromethyl	C#CCCN(C=O)CC(F)F	C#CCCN(C=[OH+])CC(F)F	876.4
hydroxy	C#CCCN(C=O)CO	C#CCCN(C=[OH+])CO	878.2
H	C#CCCN(C)C=O	C#CCCN(C)C=[OH+]	895.5
vinyl	C#CCCN(C=O)CC=C	C#CCCN(C=[OH+])CC=C	898.5
2-furyl	C#CCCN(C=O)Cc1ccco1	C#CCCN(C=[OH+])Cc1ccco1	905.4
allyl	C#CCCN(C=O)CCC=C	C#CCCN(C=[OH+])CCC=C	908.1
4-aminophenyl	C#CCCN(C=O)Cc1ccc(N)cc1	C#CCCN(C=[OH+])Cc1ccc(N)cc1	927.9